Calculated interaction energies (isolated molecules, molecules kept rigid in the shapes that they have in contact, zero with the same shapes far apart, ±0.4 kJ/mol):

[SiH3]/C=C/CCl and c1ccncc1, Si···C:

distance (Å): interaction energy (kJ/mol)
- 3.41: -13.5
- 3.61: -22.0
- 3.81: -24.0
- 4.01: -22.8
- 4.21: -20.3
- 4.51: -16.0
- 4.81: -12.2
- 5.31: -7.7
- 5.81: -4.9
- 6.81: -2.2
- 7.81: -1.2
- 9.81: -0.4

COCCCCl and CCl, Cl···Cl:

- 3.81: -7.9
- 4.01: -12.2
- 4.21: -13.2
- 4.41: -12.6
- 4.61: -11.2
- 4.91: -8.9
- 5.21: -6.8
- 5.71: -4.3
- 6.21: -2.7
- 7.21: -1.2
- 8.21: -0.6
- 10.21: -0.2